# Reaction enthalpies from bond strengths (calculated, gas phase, 298.15 K, bond dissociation enthalpies in kcal/mol, machine-learned potential, ±0.6 kcal/mol)

COc1ccc2ccc(C(C)C)cc2n1 + hydrogen fluoride (F) -> fluoromethane (CF) + CC(C)c1ccc2ccc(O)nc2c1: ΔH 3.0 kcal/mol
  broken: C-O in COc1ccc2ccc(C(C)C)cc2n1 73.9, F-H in hydrogen fluoride (F) 136.3
  formed: C-F in fluoromethane (CF) 110.3, O-H in CC(C)c1ccc2ccc(O)nc2c1 96.9

COc1ccc2ccc(C(N)=O)nc2c1 + hydrogen ([H][H]) -> COc1ccc2ccc(C=O)nc2c1 + ammonia (N): ΔH 8.2 kcal/mol
  broken: C-N in COc1ccc2ccc(C(N)=O)nc2c1 104.6, H-H in hydrogen ([H][H]) 104.1
  formed: C-H in COc1ccc2ccc(C=O)nc2c1 93.3, N-H in ammonia (N) 107.2